# Conformers, calculated (gas phase, atoms numbered as in the SMILES, hydrogens last, ±0.1 kcal/mol)

## C[S@@](=O)C[C@@H](O)c1ccc(C#N)cc1

conformer: shape, ΔE (kcal/mol)
- 1: C1-S2-C4-C5 -162°; S2-C4-C5-O6 72°; C4-C5-O6-H21 -51°; C4-C5-C7-C8 77°; hydrogen bond O6-H···O3 1.89 Å, 0.00
- 2: C1-S2-C4-C5 -100°; S2-C4-C5-O6 56°; C4-C5-O6-H21 -73°; C4-C5-C7-C8 75°; hydrogen bond O6-H···O3 1.96 Å, 0.96
- 3: C1-S2-C4-C5 -86°; S2-C4-C5-O6 -61°; C4-C5-O6-H21 51°; C4-C5-C7-C8 -111°; hydrogen bond O6-H···O3 1.85 Å, 1.99
- 4: C1-S2-C4-C5 -167°; S2-C4-C5-O6 178°; C4-C5-O6-H21 -174°; C4-C5-C7-C8 -82°, 2.87
- 5: C1-S2-C4-C5 -73°; S2-C4-C5-O6 85°; C4-C5-O6-H21 -172°; C4-C5-C7-C8 -91°, 3.23

## C[S@@](=O)C[C@H](O)c1ccc(C#N)cc1

- 1: C1-S2-C4-C5 -75°; S2-C4-C5-O6 -67°; C4-C5-O6-H21 55°; C4-C5-C7-C8 100°; hydrogen bond O6-H···O3 1.87 Å, 0.00
- 2: C1-S2-C4-C5 -164°; S2-C4-C5-O6 70°; C4-C5-O6-H21 -44°; C4-C5-C7-C8 105°; hydrogen bond O6-H···O3 1.89 Å, 0.45
- 3: C1-S2-C4-C5 -175°; S2-C4-C5-O6 -67°; C4-C5-O6-H21 73°; C4-C5-C7-C8 101°, 2.93
- 4: C1-S2-C4-C5 -89°; S2-C4-C5-O6 -167°; C4-C5-O6-H21 176°; C4-C5-C7-C8 -105°, 3.74

## C=C[C@H]1C=C[C@@H](Cc2ccccc2)C=C1

- 1: C1-C2-C3-C4 118°; C5-C6-C7-C8 63°; C6-C7-C8-C9 89°, 0.00
- 2: C1-C2-C3-C4 118°; C5-C6-C7-C8 -61°; C6-C7-C8-C9 -77°, 1.13
- 3: C1-C2-C3-C4 -20°; C5-C6-C7-C8 57°; C6-C7-C8-C9 83°, 1.21

## C=C[C@H]1C=C[C@H](Cc2ccccc2)C=C1

- 1: C1-C2-C3-C4 119°; C5-C6-C7-C8 62°; C6-C7-C8-C9 -102°, 0.00
- 2: C1-C2-C3-C4 118°; C5-C6-C7-C8 -63°; C6-C7-C8-C9 -90°, 0.31
- 3: C1-C2-C3-C4 118°; C5-C6-C7-C8 -63°; C6-C7-C8-C9 90°, 0.39
- 4: C1-C2-C3-C4 -115°; C5-C6-C7-C8 172°; C6-C7-C8-C9 104°, 0.76
- 5: C1-C2-C3-C4 -114°; C5-C6-C7-C8 63°; C6-C7-C8-C9 76°, 0.77

## C1C[C@@H]2SCN[C@H]2O1

- 1: differs in other angles, 0.00
- 2: differs in other angles, 3.14

## Cc1ccnc(Cc2ccccc2)c1

- 1: N5-C6-C7-C8 99°; C6-C7-C8-C9 110°, 0.00
- 2: N5-C6-C7-C8 -94°; C6-C7-C8-C9 67°, 0.01
- 3: N5-C6-C7-C8 80°; C6-C7-C8-C9 -72°, 0.06
- 4: N5-C6-C7-C8 0°; C6-C7-C8-C9 89°, 2.37